One bond to hydrogen stretched or pressed: computed positions (Å) and forces (kcal/mol/Å, ±0.2); atoms in the order of the SMILES, hydrogens last

molecule	bond	relaxed length (Å)	length (Å)	force on H, away from its neighbour (kcal/mol/Å)	energy above the relaxed shape (kcal/mol)
O=C(CCl)Oc1ccccc1	C3–H13	1.087	1.196	-61.7	3.7
CC(=O)CCC(=O)Oc1ccccc1	C1–H16	1.086	1.194	-62.5	3.7
Cc1ccc(-c2cc(CO)no2)cc1	C1–H17	1.091	1.309	-89.7	12.1
CC(C)C1=CCC[C@@H]1O	C7–H21	1.089	0.958	147.2	8.5
F/C=C/c1ccco1	C2–H9	1.079	0.993	91.2	3.6
N#CCC(=O)C(=O)C[SiH3]	C3–H11	1.090	1.308	-91.4	12.2

## O=C(CCl)Oc1ccccc1

{"atoms": ["O", "C", "C", "Cl", "O", "C", "C", "C", "C", "C", "C", "H", "H", "H", "H", "H", "H", "H"],
 "positions": [[1.607, 1.148, 1.216], [1.73, -0.031, 1.089], [2.844, -0.898, 1.63], [3.964, 0.009, 2.64], [0.879, -0.842, 0.409], [-0.237, -0.255, -0.19], [-0.375, -0.407, -1.559], [-1.507, 0.105, -2.183], [-2.479, 0.761, -1.437], [-2.321, 0.903, -0.062], [-1.195, 0.392, 0.574], [2.415, -1.707, 2.212], [3.447, -1.371, 0.712], [0.394, -0.921, -2.118], [-1.627, -0.008, -3.251], [-3.356, 1.162, -1.923], [-3.073, 1.414, 0.521], [-1.056, 0.501, 1.638]],
 "forces": [[0.1, 0.3, 0.5], [1.6, -1.2, -2.0], [30.2, -21.3, -43.0], [-0.6, -0.7, -1.0], [-0.3, -0.1, 0.1], [0.1, 0.1, -0.6], [0.7, -0.4, 0.0], [0.0, 0.1, 0.2], [-0.4, 0.1, 0.0], [0.5, 0.0, 0.3], [-0.5, 0.3, 0.1], [1.3, -1.1, -1.4], [-32.2, 24.0, 46.9], [-0.3, 0.1, 0.2], [0.0, -0.1, -0.1], [-0.1, 0.0, 0.0], [0.0, -0.1, -0.1], [-0.1, 0.0, 0.1]]}

## CC(=O)CCC(=O)Oc1ccccc1

{"atoms": ["C", "C", "O", "C", "C", "C", "O", "O", "C", "C", "C", "C", "C", "C", "H", "H", "H", "H", "H", "H", "H", "H", "H", "H", "H", "H"],
 "positions": [[-1.477, 2.227, 3.365], [-0.359, 1.817, 2.448], [-0.118, 2.407, 1.417], [0.458, 0.615, 2.877], [1.349, 0.113, 1.761], [0.522, -0.372, 0.602], [-0.642, -0.663, 0.654], [1.28, -0.466, -0.518], [0.623, -0.832, -1.693], [-0.258, 0.054, -2.292], [-0.844, -0.3, -3.5], [-0.545, -1.523, -4.095], [0.342, -2.397, -3.477], [0.932, -2.054, -2.264], [-2.254, 1.462, 3.331], [-1.933, 3.274, 3.018], [-1.126, 2.288, 4.395], [1.054, 0.912, 3.743], [-0.224, -0.165, 3.216], [2.017, 0.892, 1.402], [1.966, -0.72, 2.1], [-0.478, 0.997, -1.811], [-1.533, 0.381, -3.978], [-1.002, -1.793, -5.036], [0.577, -3.346, -3.935], [1.625, -2.715, -1.765]],
 "forces": [[-21.1, 49.3, -16.5], [-1.2, 3.5, -2.1], [0.5, -1.1, 0.5], [-0.4, 0.1, 0.7], [-0.2, 0.0, 0.1], [-0.8, -0.6, -0.3], [0.8, 0.4, -0.1], [0.1, 0.1, 0.5], [-0.3, 0.1, -0.1], [-0.2, 0.0, 0.0], [0.4, -0.3, 0.1], [-0.1, 0.2, 0.3], [-0.1, 0.6, 0.3], [-0.1, 0.1, -0.4], [-1.1, 1.5, -0.6], [23.9, -54.8, 18.2], [-0.7, 1.8, -0.1], [0.1, 0.0, 0.1], [0.0, -0.2, -0.1], [0.1, 0.1, 0.1], [0.1, 0.0, -0.1], [0.1, -0.2, -0.1], [-0.2, 0.1, -0.1], [0.0, 0.0, -0.1], [0.2, -0.5, -0.2], [0.2, -0.1, 0.1]]}

## Cc1ccc(-c2cc(CO)no2)cc1

{"atoms": ["C", "C", "C", "C", "C", "C", "C", "C", "C", "O", "N", "O", "C", "C", "H", "H", "H", "H", "H", "H", "H", "H", "H", "H", "H"],
 "positions": [[0.122, 0.937, 4.585], [0.084, 0.726, 3.099], [0.484, -0.49, 2.542], [0.472, -0.687, 1.17], [0.05, 0.333, 0.315], [0.023, 0.112, -1.127], [0.215, -0.985, -1.907], [0.037, -0.499, -3.228], [0.101, -1.253, -4.516], [-0.836, -2.318, -4.551], [-0.243, 0.781, -3.24], [-0.248, 1.178, -1.907], [-0.35, 1.552, 0.861], [-0.331, 1.739, 2.237], [-0.517, 1.767, 4.879], [-0.209, 0.045, 5.115], [1.339, 1.208, 4.985], [0.809, -1.292, 3.192], [0.79, -1.637, 0.762], [0.427, -1.993, -1.603], [-0.046, -0.553, -5.339], [1.078, -1.719, -4.629], [-1.715, -1.939, -4.485], [-0.681, 2.346, 0.208], [-0.651, 2.688, 2.648]],
 "forces": [[71.2, 14.9, 20.1], [3.5, 1.7, 2.8], [0.5, -1.9, -0.3], [-0.8, 0.3, 0.8], [0.5, -0.7, -0.9], [0.3, 0.1, 1.0], [-0.5, 0.8, -0.3], [0.3, 0.1, -0.4], [0.2, -0.5, 0.0], [0.0, 0.0, 0.0], [0.0, -0.4, -0.2], [-0.2, 0.1, 0.2], [-0.5, 0.4, 1.1], [-0.1, 0.0, -0.4], [4.1, 1.8, 1.4], [4.9, 0.8, 1.4], [-83.7, -18.5, -26.5], [0.1, 0.6, -0.2], [0.1, -0.1, -0.1], [0.2, -0.6, 0.2], [0.0, 0.2, -0.1], [-0.3, 0.3, 0.2], [0.1, 0.0, 0.0], [0.0, 0.2, -0.1], [0.1, 0.4, 0.1]]}

## CC(C)C1=CCC[C@@H]1O

{"atoms": ["C", "C", "C", "C", "C", "C", "C", "C", "O", "H", "H", "H", "H", "H", "H", "H", "H", "H", "H", "H", "H", "H", "H"],
 "positions": [[0.02, 0.298, 2.483], [-0.024, 0.941, 1.104], [-1.303, 1.766, 0.943], [0.095, -0.061, -0.007], [0.043, -1.397, 0.067], [0.221, -2.064, -1.27], [0.128, -0.886, -2.254], [0.412, 0.371, -1.421], [1.766, 0.822, -1.511], [0.93, -0.285, 2.622], [-0.834, -0.365, 2.627], [-0.018, 1.062, 3.259], [0.827, 1.623, 1.008], [-1.36, 2.535, 1.712], [-2.179, 1.122, 1.037], [-1.348, 2.258, -0.028], [-0.087, -1.956, 0.983], [-0.541, -2.818, -1.46], [1.185, -2.578, -1.321], [0.815, -0.956, -3.095], [-0.763, -0.833, -2.602], [-0.176, 1.223, -1.758], [2.314, 0.167, -1.072]],
 "forces": [[0.1, -0.1, -0.4], [0.0, -0.1, -0.2], [0.0, -0.8, -0.4], [-0.2, 0.0, 0.5], [-0.2, 0.4, -0.3], [2.8, 0.1, 0.8], [131.5, -6.9, 50.8], [2.2, -1.6, 0.1], [-0.2, 1.7, 0.1], [-0.1, 0.1, 0.1], [0.1, 0.0, 0.0], [0.0, 0.2, 0.3], [0.0, -0.1, 0.0], [-0.1, 0.4, 0.3], [0.2, 0.3, 0.0], [0.1, 0.0, 0.1], [0.0, -0.2, 0.3], [-0.6, -0.3, -0.4], [-0.5, -0.1, 0.2], [2.2, -0.2, 0.9], [-137.2, 7.8, -52.9], [-0.1, -0.2, -0.1], [0.2, -0.5, 0.2]]}

## F/C=C/c1ccco1

{"atoms": ["F", "C", "C", "C", "C", "C", "C", "O", "H", "H", "H", "H", "H"],
 "positions": [[2.655, 2.512, -0.629], [1.505, 1.824, -0.618], [1.396, 0.694, 0.074], [0.187, -0.091, 0.128], [-0.115, -1.251, 0.774], [-1.476, -1.549, 0.454], [-1.896, -0.553, -0.361], [-0.898, 0.348, -0.572], [0.79, 2.248, -1.161], [2.247, 0.33, 0.632], [0.554, -1.817, 1.397], [-2.06, -2.389, 0.783], [-2.826, -0.343, -0.854]],
 "forces": [[2.1, 0.4, 0.5], [61.7, -38.7, 48.4], [1.4, -0.7, 0.9], [0.2, 0.1, 0.1], [0.2, -0.2, 0.1], [-0.2, -0.6, 0.0], [-0.3, 0.8, -0.4], [0.4, 0.1, -0.1], [-65.4, 39.1, -50.1], [-0.2, -0.3, 0.1], [0.0, 0.1, 0.1], [0.1, -0.1, 0.1], [0.0, -0.1, 0.2]]}

## N#CCC(=O)C(=O)C[SiH3]

{"atoms": ["N", "C", "C", "C", "O", "C", "O", "C", "Si", "H", "H", "H", "H", "H", "H", "H"],
 "positions": [[-2.292, 3.252, 1.878], [-2.089, 2.403, 1.122], [-1.851, 1.329, 0.167], [-0.387, 0.933, 0.099], [0.488, 1.453, 0.743], [-0.085, -0.214, -0.882], [-1.007, -0.694, -1.504], [1.327, -0.669, -0.954], [1.684, -1.982, 0.362], [-2.181, 1.626, -0.829], [-2.561, 0.276, 0.479], [2.004, 0.164, -0.77], [1.509, -1.107, -1.932], [3.123, -2.293, 0.329], [0.895, -3.188, 0.059], [1.304, -1.461, 1.687]],
 "forces": [[-0.1, 1.4, 0.8], [-1.3, -6.0, -1.5], [-42.0, -61.5, 20.9], [-3.1, -3.6, 1.3], [-1.0, 0.4, -0.1], [0.4, 0.2, 0.1], [-0.1, -0.5, -0.9], [0.1, 0.4, 0.7], [-0.3, 0.2, -0.1], [-2.8, -3.9, 1.2], [49.8, 73.5, -21.7], [0.1, 0.0, 0.0], [0.1, -0.3, -0.6], [0.1, 0.0, 0.0], [0.0, -0.1, 0.0], [0.1, -0.1, -0.1]]}